Enthalpies of homolysis of C=COC(=O)CCC#N (computed, gas phase, 298.15 K, machine-learned potential, ±0.5 kcal/mol):

| bond | radicals formed | enthalpy of homolysis (kcal/mol) |
| --- | --- | --- |
| C-C | [CH2]CC(=O)OC=C + [C]#N | 120.1 |
| C-H | [CH]=COC(=O)CCC#N + hydrogen atom, [H] | 114.3 |
| C-H | C=[C]OC(=O)CCC#N + hydrogen atom, [H] | 113.3 |
| C-O | vinyl radical, [CH]=C + N#CCCC([O])=O | 102.5 |
| C-H | C=COC(=O)[CH]CC#N + hydrogen atom, [H] | 95.8 |
| C-C | C=CO[C]=O + [CH2]CC#N | 94.2 |
| C-H | C=COC(=O)C[CH]C#N + hydrogen atom, [H] | 93.6 |
| C-C | [CH2]C(=O)OC=C + [CH2]C#N | 78.8 |
| C-O | C=C[O] + N#CCC[C]=O | 76.9 |